Geometry (calculated, isolated molecules, Å, at the energy minimum)

21
C6H12BrNO
H 0.5247 1.4886 -1.3753
Br 3.0947 0.3033 -2.0857
C 1.1607 -0.9793 -0.6376
H 1.0009 -1.1772 1.4950
C 1.1729 1.4260 -0.4947
H -0.2702 -1.9954 0.5980
H 0.5011 -0.9215 -1.5114
C 0.3310 1.3906 0.7743
N 2.0061 0.2162 -0.5285
H 0.9886 1.3973 1.6446
H 1.8099 -1.8449 -0.7487
C 0.3339 -1.0887 0.6360
H -1.0618 0.0923 1.7851
O -1.5013 0.2843 -0.2131
H -2.2184 -1.6703 -0.3235
C -0.5396 0.1479 0.8222
C -2.5541 -0.6485 -0.1300
H 1.8343 2.2897 -0.4871
H -3.2833 -0.3730 -0.8865
H -0.2998 2.2784 0.8115
H -3.0300 -0.6158 0.8553
SMILES: COC1CCN(Br)CC1

18
C6H9NOS
C 0.4592 -0.4791 1.2088
H -0.7886 1.5432 1.3511
H -0.9792 -2.0989 -0.2490
C -0.7342 -0.2022 0.6628
H -2.4886 -1.3014 0.2084
H 3.1286 2.0367 1.5252
S 1.2815 0.7166 2.1957
O -1.3664 0.9851 0.8047
C -0.3669 -0.3466 -2.2696
C 2.5524 1.2605 1.0268
H 3.2066 0.4304 0.7755
C -1.6620 -0.5705 -1.6263
H -2.1912 0.3796 -1.5819
H 2.0960 1.6583 0.1249
C -1.4947 -1.1418 -0.2109
H 0.9195 -1.4421 1.0447
N 0.6718 -0.1752 -2.7475
H -2.2439 -1.2528 -2.2435
SMILES: CS/C=C(\O)CCC#N

27
C13H12O2
H 1.8417 -3.6292 -0.4324
O 2.6380 3.2557 -0.0898
C -0.3315 -1.1854 0.4841
C 0.9020 -3.1567 -0.1847
H -1.3715 0.5586 1.2423
H -4.6265 -5.2477 0.0943
H 1.7999 -1.2515 0.1806
C 0.8763 -1.8126 0.1564
H -0.6151 2.7330 1.5185
H 1.1410 2.8865 1.7756
C 0.5458 1.1506 0.6759
C -1.5012 -1.9440 0.4748
H -2.4443 -1.4794 0.7309
H 1.0235 5.5378 -1.4781
C 1.5467 4.6227 -1.7450
C -3.7243 -4.6887 0.1060
C -1.4827 -3.2983 0.1302
H 0.9776 4.1345 -2.5335
H 1.5060 0.8922 0.2480
C -2.6981 -4.0536 0.1182
C -0.4186 0.2377 0.8323
O 0.3996 3.4585 -0.0637
H 2.5480 4.8476 -2.0932
C 0.3654 2.5744 1.0780
C 1.6253 3.7136 -0.5554
H -0.2533 -4.9517 -0.4674
C -0.2697 -3.9046 -0.2030
SMILES: C#Cc1cccc(/C=C/COC(C)=O)c1

29
C15H14
H 3.9348 -0.9063 -0.3009
H -0.2052 1.2577 2.4778
C -1.8571 -1.1084 -0.3018
H -0.1908 -1.1661 2.7381
C -1.2954 -1.4698 1.0101
H -1.5859 -2.4476 1.3783
C -1.7462 -0.0233 -2.4660
C 2.0512 2.0305 1.3333
H 3.8652 3.1431 1.0848
H -3.6660 -2.2005 0.0687
C 3.4104 -0.0780 0.1550
H -1.1946 0.5706 -3.1812
C 4.0563 1.1371 0.3402
C 2.0864 -0.2380 0.5570
H 1.5918 -1.1898 0.4134
H -3.4701 -0.2350 -3.7298
C -3.0223 -0.4794 -2.7771
C -0.5162 -0.7222 1.8040
H 5.0847 1.2602 0.0319
C 1.3903 0.8140 1.1484
H 1.5240 2.8550 1.7967
H -4.6979 -1.6392 -2.0982
H -0.6920 1.1509 0.8004
C -3.7108 -1.2679 -1.8608
C -3.1290 -1.5839 -0.6405
C 3.3706 2.1940 0.9325
C -1.1656 -0.3367 -1.2420
C -0.0622 0.6835 1.5599
H -0.1583 -0.0047 -1.0324
SMILES: C(=C/c1ccccc1)/Cc1ccccc1

29
C15H14
H 2.4248 0.0201 0.8104
C -0.0566 -2.4564 -1.7244
H -1.0890 0.0277 -4.4864
H 2.0587 1.6414 2.1832
H -2.0577 0.6942 1.4930
C -1.2922 1.1746 2.0888
H -0.9405 3.0665 4.8784
H 0.2328 -3.1525 -0.9474
C 0.6665 2.4077 3.6112
C 1.5767 -0.1891 0.1673
C -0.6687 2.5069 3.9948
H 2.3543 -1.9448 -0.7363
C -1.1777 -2.7161 -2.5054
C 0.3161 -0.4162 -2.9286
H -0.4785 0.0187 -0.1317
C 0.7032 -1.3056 -1.9271
C 1.8904 -1.0078 -1.0561
C -1.5544 -1.8225 -3.5020
H 1.4337 2.8966 4.1952
H 2.6507 -0.4824 -1.6403
H -2.4238 -2.0231 -4.1121
H -2.6883 1.9657 3.5101
C -0.8040 -0.6706 -3.7120
H -1.7536 -3.6154 -2.3381
C 1.0192 1.6923 2.4762
H 0.8962 0.4830 -3.0926
C 0.3649 0.2634 0.5048
C 0.0448 1.0532 1.7008
C -1.6479 1.8902 3.2263
SMILES: C(=C\c1ccccc1)/Cc1ccccc1

30
C15H13NO
C 1.4313 0.6572 0.9845
H -0.4505 -3.0622 0.1056
H -0.5715 -0.6429 4.0465
H 3.2060 1.4880 0.0503
H 2.3049 2.0568 2.3535
H -2.1365 -3.3851 0.5631
C -0.7272 1.4198 -1.3326
H -1.6873 -1.8601 -0.2392
C 1.6092 1.2352 2.2421
H -2.8702 1.4537 -1.4101
C 0.5474 -0.4192 0.8644
C 2.1937 1.1664 -0.1669
C -1.9608 1.1145 -1.8892
C -1.1480 -2.0087 1.8391
C 1.7812 1.2631 -1.4407
H -0.6701 1.9959 -0.4201
C 0.4345 0.9733 -1.9642
H 1.1378 -0.0973 -3.6977
H 0.4329 -0.8966 -0.0974
O -1.7448 -2.4128 2.8165
C 0.8920 0.7786 3.3448
N -2.1200 0.4088 -3.0142
C -1.0052 0.0016 -3.6248
C -1.3735 -2.6184 0.4792
H 2.5043 1.5936 -2.1772
C -0.1745 -0.8788 1.9605
C -0.0026 -0.2708 3.2070
C 0.2758 0.2619 -3.1524
H -1.1426 -0.5611 -4.5393
H 1.0343 1.2455 4.3089
SMILES: CC(=O)c1cccc(/C=C\c2ccncc2)c1